Conformers, calculated (gas phase, atoms numbered as in the SMILES, hydrogens last, ±0.004 eV):

**CCCNc1cccc(O)c1**

conformer: shape, ΔE (eV)
1: C1-C2-C3-N4 -62°; C2-C3-N4-C5 -64°; C3-N4-C5-C6 161°; C8-C9-O10-H23 0°, 0.000
2: C1-C2-C3-N4 -65°; C2-C3-N4-C5 176°; C3-N4-C5-C6 -163°; C8-C9-O10-H23 1°, 0.011
3: C1-C2-C3-N4 65°; C2-C3-N4-C5 176°; C3-N4-C5-C6 20°; C8-C9-O10-H23 0°, 0.013
4: C1-C2-C3-N4 180°; C2-C3-N4-C5 175°; C3-N4-C5-C6 18°; C8-C9-O10-H23 179°, 0.016
5: C1-C2-C3-N4 65°; C2-C3-N4-C5 175°; C3-N4-C5-C6 -163°; C8-C9-O10-H23 180°, 0.022

**CCCNc1cccc(OC(C)=O)c1**

1: C1-C2-C3-N4 178°; C2-C3-N4-C5 -63°; C3-N4-C5-C6 158°; C8-C9-O10-C11 -124°; C9-O10-C11-C12 -179°, 0.000
2: C1-C2-C3-N4 179°; C2-C3-N4-C5 -174°; C3-N4-C5-C6 -19°; C8-C9-O10-C11 113°; C9-O10-C11-C12 180°, 0.016
3: C1-C2-C3-N4 -64°; C2-C3-N4-C5 -175°; C3-N4-C5-C6 165°; C8-C9-O10-C11 -116°; C9-O10-C11-C12 179°, 0.020
4: C1-C2-C3-N4 179°; C2-C3-N4-C5 -174°; C3-N4-C5-C6 -18°; C8-C9-O10-C11 67°; C9-O10-C11-C12 180°, 0.022
5: C1-C2-C3-N4 -66°; C2-C3-N4-C5 175°; C3-N4-C5-C6 16°; C8-C9-O10-C11 -122°; C9-O10-C11-C12 180°, 0.031

**CCCNc1cccc(OC)c1**

1: C1-C2-C3-N4 -180°; C2-C3-N4-C5 -175°; C3-N4-C5-C6 -20°; C8-C9-O10-C11 -1°, 0.000
2: C1-C2-C3-N4 180°; C2-C3-N4-C5 175°; C3-N4-C5-C6 17°; C8-C9-O10-C11 179°, 0.001
3: C1-C2-C3-N4 66°; C2-C3-N4-C5 -175°; C3-N4-C5-C6 165°; C8-C9-O10-C11 1°, 0.002
4: C1-C2-C3-N4 -60°; C2-C3-N4-C5 -62°; C3-N4-C5-C6 -26°; C8-C9-O10-C11 -1°, 0.003
5: C1-C2-C3-N4 180°; C2-C3-N4-C5 175°; C3-N4-C5-C6 -162°; C8-C9-O10-C11 -179°, 0.005